# Calculated bond dissociation enthalpies (gas phase, 298.15 K, ±0.5 kcal/mol)

## CCCC(C)S(C)(=O)=O

bond: radicals formed | bond dissociation enthalpy (kcal/mol)
C-C: methyl radical ([CH3]) + [CH2]CC(C)S(C)(=O)=O | 89.6
C-C: ethyl radical ([CH2]C) + [CH2]C(C)S(C)(=O)=O | 87.6
C-C: [CH2]CC + C[CH]S(C)(=O)=O | 89.3
C-C: CCC[CH]S(C)(=O)=O + methyl radical ([CH3]) | 89.6
C-S: C[CH]CCC + C[S](=O)=O | 71.2
C-S: CCCC(C)[S](=O)=O + methyl radical ([CH3]) | 70.2
C-H: [CH2]CCC(C)S(C)(=O)=O + hydrogen atom ([H]) | 101.6
C-H: C[CH]CC(C)S(C)(=O)=O + hydrogen atom ([H]) | 98.6
C-H: CC[CH]C(C)S(C)(=O)=O + hydrogen atom ([H]) | 98.1
C-H: CCC[C](C)S(C)(=O)=O + hydrogen atom ([H]) | 96.4
C-H: [CH2]C(CCC)S(C)(=O)=O + hydrogen atom ([H]) | 100.5
C-H: [CH2]S(=O)(=O)C(C)CCC + hydrogen atom ([H]) | 104.3

## CCCC(C)[N+](=O)[O-]

C-C: methyl radical ([CH3]) + [CH2]CC(C)[N+](=O)[O-] | 90.1
C-C: ethyl radical ([CH2]C) + [CH2]C(C)[N+](=O)[O-] | 90.8
C-C: [CH2]CC + C[CH][N+](=O)[O-] | 87.2
C-C: CCC[CH][N+](=O)[O-] + methyl radical ([CH3]) | 88.0
C-H: [CH2]CCC(C)[N+](=O)[O-] + hydrogen atom ([H]) | 101.7
C-H: C[CH]CC(C)[N+](=O)[O-] + hydrogen atom ([H]) | 99.0
C-H: CC[CH]C(C)[N+](=O)[O-] + hydrogen atom ([H]) | 100.0
C-H: CCC[C](C)[N+](=O)[O-] + hydrogen atom ([H]) | 93.9
C-H: [CH2]C(CCC)[N+](=O)[O-] + hydrogen atom ([H]) | 103.3
C-N: C[CH]CCC + O=[N+][O-] | 63.4